**Isomers (computed, gas phase, 298.15 K)**

C8H16O (±0.19 kcal/mol):

{"isomer": "C[C@H]1CCC[C@@H](CO)C1", "relative_enthalpy_kcal_per_mol": 0.0}
{"isomer": "C[C@H]1CCC[C@H](CO)C1", "relative_enthalpy_kcal_per_mol": 1.8}

C13H21N5O2 (±0.9 kcal/mol):

{"isomer": "CNc1cc(N(C[C@H]2CCCNC2)C(=O)OC)cnn1", "relative_enthalpy_kcal_per_mol": 6.1}
{"isomer": "CN(C)[C@H]1C[C@@H](C(=O)N[C@@H]2CCCc3n[nH]nc32)CO1", "relative_enthalpy_kcal_per_mol": 0.0}
{"isomer": "C#CN(N)c1coc(OCC2(C(C)(C)C)NCCN2)n1", "relative_enthalpy_kcal_per_mol": 79.5}

C12H18NPS2 (±0.3 kcal/mol):

{"isomer": "CP(C)[C@]12CCCC[C@H]1CSc1cnsc12", "relative_enthalpy_kcal_per_mol": 2.7}
{"isomer": "CP(C)[C@]12CCCC[C@@H]1CSc1cnsc12", "relative_enthalpy_kcal_per_mol": 0.0}